Geometry and vibrations (calculated, isolated molecules, Å, at the energy minimum)

CC[C@@H](C)N=O, C4H9NO

15
CC[C@@H](C)N=O C4H9NO
C -1.460 0.288 1.290
C -0.277 0.736 0.443
C 0.234 -0.356 -0.488
C 1.365 0.128 -1.380
N 0.803 -1.429 0.370
O 0.283 -2.508 0.216
H -1.816 1.099 1.922
H -2.288 -0.035 0.659
H -1.190 -0.546 1.937
H -0.557 1.593 -0.172
H 0.548 1.059 1.081
H -0.581 -0.791 -1.071
H 1.014 0.947 -2.006
H 2.197 0.486 -0.775
H 1.725 -0.671 -2.026

Frequencies (harmonic, cm-1): 55, 100, 207, 227, 239, 356, 380, 456, 563, 764, 856, 877, 984, 1026, 1043, 1108, 1160, 1206, 1294, 1327, 1348, 1389, 1409, 1424, 1485, 1499, 1507, 1509, 1514, 1588, 3041, 3043, 3046, 3050, 3084, 3118, 3125, 3129, 3131
Zero-point energy: 81.0 kcal/mol
Entropy at 298.15 K (vibrations below 60 cm^-1 counted as 60): 353.9 J/(mol K)
Rotational constants (GHz): 4.159, 3.201, 1.984

CCC(CC)N=O, C5H11NO

18
CCC(CC)N=O C5H11NO
C 0.571 0.569 -2.416
C 0.488 -0.440 -1.279
C -0.087 0.153 0.001
C -0.237 -0.885 1.108
C -0.887 -0.323 2.365
N 0.890 1.160 0.486
O 0.447 2.282 0.569
H -0.413 0.982 -2.638
H 0.952 0.103 -3.323
H 1.230 1.398 -2.163
H 1.476 -0.849 -1.059
H -0.146 -1.280 -1.568
H -1.034 0.664 -0.191
H -0.835 -1.706 0.710
H 0.750 -1.291 1.338
H -0.284 0.471 2.802
H -1.012 -1.099 3.118
H -1.869 0.091 2.140

Frequencies (harmonic, cm-1): 57, 83, 96, 173, 211, 246, 314, 373, 396, 471, 555, 761, 767, 898, 912, 945, 1039, 1065, 1066, 1106, 1157, 1202, 1280, 1296, 1307, 1364, 1374, 1388, 1422, 1426, 1481, 1492, 1508, 1508, 1513, 1513, 1586, 3035, 3040, 3042, 3042, 3045, 3081, 3087, 3117, 3118, 3125, 3125
Zero-point energy: 98.9 kcal/mol
Entropy at 298.15 K (vibrations below 60 cm^-1 counted as 60): 384.2 J/(mol K)
Rotational constants (GHz): 3.717, 1.897, 1.368

CC[C@@H](CCCl)N=O, C5H10ClNO

18
CC[C@@H](CCCl)N=O C5H10ClNO
C 2.225 -0.876 0.881
C 0.964 -1.066 0.050
C 0.038 0.145 0.080
C -1.180 -0.054 -0.809
C -2.083 1.160 -0.895
Cl -1.269 2.516 -1.730
N -0.470 0.264 1.473
O -0.118 1.270 2.042
H 1.988 -0.720 1.932
H 2.868 -1.751 0.810
H 2.791 -0.011 0.535
H 1.226 -1.251 -0.993
H 0.407 -1.939 0.398
H 0.575 1.062 -0.172
H -1.767 -0.888 -0.414
H -0.847 -0.331 -1.810
H -2.980 0.943 -1.466
H -2.367 1.527 0.088

Frequencies (harmonic, cm-1): 32, 48, 75, 116, 178, 231, 251, 342, 376, 427, 485, 553, 689, 765, 819, 888, 933, 977, 1027, 1064, 1102, 1122, 1145, 1200, 1251, 1296, 1309, 1331, 1369, 1381, 1398, 1426, 1467, 1488, 1500, 1509, 1513, 1587, 3039, 3041, 3045, 3066, 3084, 3090, 3102, 3122, 3126, 3155
Zero-point energy: 93.7 kcal/mol
Entropy at 298.15 K (vibrations below 60 cm^-1 counted as 60): 411.2 J/(mol K)
Rotational constants (GHz): 2.656, 0.897, 0.819